## Acidities (calculated, isolated molecules, 298.15 K, from a machine-learned potential, ±0.5 kcal/mol)

### C#CCC#CCC(=O)OC

ion formed: atom, deprotonation enthalpy (kcal/mol)
- C#CCC#C[CH-]C(=O)OC: C, 352.8
- [C-]#CCC#CCC(=O)OC: C, 376.4

### C#CCC#CCC1CC1

- [C-]#CCC#CCC1CC1: C, 376.7

### C#CCC#CCC=O

- C#CCC#C[CH-]C=O: C, 346.2
- [C-]#CCC#CCC=O: C, 373.6

### C#CCC#CCOC(C)=O

- C#CCC#CCOC([CH2-])=O: C, 368.2
- [C-]#CCC#CCOC(C)=O: C, 374.6